**Computed tautomeric equilibria (isolated molecules, 298.15 K, ±1.2 to 3 kJ/mol)**

| tautomer A | tautomer B | ΔH (A to B) (kJ/mol) | ΔG (A to B) (kJ/mol) | B at equilibrium (%) |
| --- | --- | --- | --- | --- |
| C=CC(N=CC)c1ccc(C(F)(F)F)cc1 | C=CNC(C=C)c1ccc(C(F)(F)F)cc1 | 21.6 | 24.2 | <1 |
| S=c1nn[nH]o1 | Sc1nnno1 | -95.4 | -96.8 | >99 |
| S=c1[nH]nno1 | Sc1nnno1 | -0.1 | -1.5 | 65 |
| Nc1cccc(C(=O)C=[N+]([O-])O)c1 | Nc1cccc(C(=O)C[N+](=O)[O-])c1 | -11.4 | -16.2 | >99 |
| Nc1cccc(C(O)=C=[N+]([O-])O)c1 | Nc1cccc(C(=O)C[N+](=O)[O-])c1 | -198.1 | -195.7 | >99 |
| Nc1cccc(C(O)=C[N+](=O)[O-])c1 | Nc1cccc(C(=O)C[N+](=O)[O-])c1 | 2.3 | -2.1 | 70 |
| C=C(O)C(=C)C=CF | C=C(C=CF)C(C)=O | -49.4 | -50.2 | >99 |